Isomers, computed (gas phase, 298.15 K)

C11H20N2 (±0.01 eV):

isomer: enthalpy above the lowest of these (eV)
C(=N\C1CCCC1)/[C@@H]1CCCNC1: 0.000
C(=N/C1CCCC1)/[C@@H]1CCCNC1: 0.180

C6H15N3O2 (±0.009 eV):

CO[C@@H]1NCC[C@@H](CNO)N1: 0.000
CO[C@@H]1NCC[C@H](CNO)N1: 0.091

C6H13NO4 (±0.009 eV):

COC(=O)[C@@H](O)[C@H](O)CCN: 0.000
COC(=O)[C@@H](O)[C@@H](O)CCN: 0.075

C9H7N3 (±0.02 eV):

Cc1nc2ccc(C#N)cc2[nH]1: 0.000
N#Cc1c[nH]c2cc(N)ccc12: 0.281
N#Cc1ccc(CN=C=N)cc1: 1.388
C#Cc1ccc2nc(N)[nH]c2c1: 1.426
N#Cc1ccc(CC=[N+]=[N-])cc1: 2.370
C=Cc1cccc2nnncc12: 2.714